## Calculated enthalpies of homolysis (isolated molecules, 298.15 K, machine-learned potential, ±0.5 kcal/mol)

### CN(C)CCCl

| bond | radicals formed | enthalpy of homolysis (kcal/mol) |
| --- | --- | --- |
| C-N | [CH3] + C[N]CCCl | 77.5 |
| C-N | C[N]C + [CH2]CCl | 78.4 |
| C-C | [CH2]N(C)C + [CH2]Cl | 79.6 |
| C-Cl | [CH2]CN(C)C + [Cl] | 83.9 |
| C-H | CN(C)[CH]CCl + [H] | 88.3 |
| C-H | [CH2]N(C)CCCl + [H] | 92.1 |
| C-H | CN(C)C[CH]Cl + [H] | 97.5 |

### NC(=O)c1cccc(S(=O)(=O)NCO)c1

| bond | radicals formed | enthalpy of homolysis (kcal/mol) |
| --- | --- | --- |
| N-S | NC(=O)c1cccc([S](=O)=O)c1 + [NH]CO | 76.0 |
| C-S | NC(=O)c1c[c]ccc1 + O=[S](=O)NCO | 87.1 |
| C-N | [NH]S(=O)(=O)c1cccc(C(N)=O)c1 + [CH2]O | 92.3 |
| C-H | NC(=O)c1cccc(S(=O)(=O)N[CH]O)c1 + [H] | 95.1 |
| C-O | [CH2]NS(=O)(=O)c1cccc(C(N)=O)c1 + [OH] | 95.1 |
| C-N | [NH2] + O=[C]c1cccc(S(=O)(=O)NCO)c1 | 99.5 |
| C-C | N[C]=O + O=S(=O)(NCO)c1c[c]ccc1 | 100.9 |
| N-H | NC(=O)c1cccc(S(=O)(=O)[N]CO)c1 + [H] | 105.3 |
| O-H | NC(=O)c1cccc(S(=O)(=O)NC[O])c1 + [H] | 107.9 |
| N-H | [NH]C(=O)c1cccc(S(=O)(=O)NCO)c1 + [H] | 111.4 |
| C-H | NC(=O)c1[c]c(S(=O)(=O)NCO)ccc1 + [H] | 112.9 |
| C-H | NC(=O)c1c[c]cc(S(=O)(=O)NCO)c1 + [H] | 113.5 |
| C-H | NC(=O)c1cc[c]c(S(=O)(=O)NCO)c1 + [H] | 114.8 |
| C-H | NC(=O)c1[c]ccc(S(=O)(=O)NCO)c1 + [H] | 115.5 |

### CCc1ncccc1C(C)(C)C

| bond | radicals formed | enthalpy of homolysis (kcal/mol) |
| --- | --- | --- |
| C-C | CCc1ncccc1[C](C)C + [CH3] | 76.0 |
| C-C | [CH3] + [CH2]c1ncccc1C(C)(C)C | 78.2 |
| C-H | C[CH]c1ncccc1C(C)(C)C + [H] | 87.8 |
| C-C | [CH2]C + CC(C)(C)c1[c]nccc1 | 91.7 |
| C-C | CCc1[c]cccn1 + C[C](C)C | 93.2 |
| C-H | [CH2]C(C)(C)c1cccnc1CC + [H] | 100.0 |
| C-H | [CH2]Cc1ncccc1C(C)(C)C + [H] | 101.7 |
| C-H | CCc1n[c]ccc1C(C)(C)C + [H] | 106.8 |
| C-H | CCc1ncc[c]c1C(C)(C)C + [H] | 109.4 |
| C-H | CCc1nc[c]cc1C(C)(C)C + [H] | 112.9 |